**Geometry and vibrations of C=C[C@@H](C)OC(=O)CC(F)(F)F, C7H9F3O2, calculated (gas phase, Å, at the energy minimum)**

21
C=C[C@@H](C)OC(=O)CC(F)(F)F C7H9F3O2
C -1.62 0.39 2.43
O -0.55 1.38 -0.64
H 1.88 -0.28 3.05
H 0.93 -0.74 -2.47
F -0.44 -0.15 -4.53
C -0.67 -0.45 2.02
H -1.52 1.46 2.29
O 0.60 -0.46 -0.01
H 2.72 -0.26 1.49
C -0.51 0.52 -3.37
F -1.77 0.92 -3.23
F 0.26 1.60 -3.49
C -0.06 -0.37 -2.24
H -0.79 -1.52 2.15
H -0.73 -1.23 -2.19
H 1.79 -1.68 1.98
C -0.05 0.31 -0.89
H -2.52 0.04 2.91
C 1.83 -0.59 2.01
H 0.63 1.09 1.35
C 0.59 0.00 1.37

Vibrational wavenumbers, cm⁻¹: 18, 45, 60, 95, 106, 125, 204, 239, 255, 329, 340, 348, 368, 379, 524, 533, 537, 606, 648, 710, 763, 844, 880, 911, 947, 963, 980, 995, 1014, 1084, 1144, 1155, 1168, 1221, 1248, 1310, 1318, 1322, 1349, 1365, 1419, 1431, 1461, 1468, 1497, 1505, 1698, 1814, 3050, 3091, 3101, 3134, 3139, 3147, 3148, 3158, 3245
Zero-point energy: 4.275 eV
Entropy at 298.15 K (vibrations below 60 cm^-1 counted as 60): 468.4 J/(mol K)
Rotational constants (GHz): 1.998, 0.435, 0.400